Bond dissociation enthalpy by substituent (calculated, isolated molecules, 298.15 K, ±2 kJ/mol)

substituent: molecule; product; bond dissociation enthalpy (kJ/mol)
- carboxymethyl: C=CSC(C=C)CC(=O)O; [CH]=CC(CC(=O)O)SC=C + [H]; 463.9
- isopropenyl: C=CSC(C=C)C(=C)C; [CH]=CC(SC=C)C(=C)C + [H]; 466.5
- 4-nitrophenyl: C=CSC(C=C)c1ccc([N+](=O)[O-])cc1; [CH]=CC(SC=C)c1ccc([N+](=O)[O-])cc1 + [H]; 467.1
- 4-methylphenyl: C=CSC(C=C)c1ccc(C)cc1; [CH]=CC(SC=C)c1ccc(C)cc1 + [H]; 467.5
- acetoxy: C=CSC(C=C)OC(C)=O; [CH]=CC(OC(C)=O)SC=C + [H]; 470.3

- tert-butyl: CC(C)(C)CNS(=O)(=O)CC#N; CC(C)(C)C[N]S(=O)(=O)CC#N + [H]; 424.1
- cyclopropyl: N#CCS(=O)(=O)NCC1CC1; N#CCS(=O)(=O)[N]CC1CC1 + [H]; 431.0
- carboxy: N#CCS(=O)(=O)NCC(=O)O; N#CCS(=O)(=O)[N]CC(=O)O + [H]; 444.2
- methylsulfonyl: CS(=O)(=O)CNS(=O)(=O)CC#N; CS(=O)(=O)C[N]S(=O)(=O)CC#N + [H]; 446.0
- formyl: N#CCS(=O)(=O)NCC=O; N#CCS(=O)(=O)[N]CC=O + [H]; 447.8